Vibrations (calculated, isolated molecules, harmonic)

**O=C1OC[C@@H](F)[C@H]1O, C4H5FO3**

Frequencies (harmonic, cm-1): 106, 194, 231, 267, 298, 385, 523, 547, 627, 740, 792, 864, 886, 986, 1006, 1080, 1145, 1179, 1217, 1244, 1249, 1310, 1375, 1392, 1426, 1432, 1509, 1862, 2985, 3078, 3128, 3160, 3772
Zero-point energy: 251 kJ/mol
Entropy at 298.15 K (vibrations below 60 cm^-1 counted as 60): 345.2 J/(mol K)
Rotational constants (GHz): 2.775, 2.375, 1.573

**O=C1OC[C@@H](F)[C@@H]1c1ccc(Cl)cc1, C10H8ClFO2**

Frequencies (harmonic, cm-1): 21, 55, 71, 120, 156, 186, 227, 285, 322, 357, 406, 413, 456, 509, 532, 636, 649, 692, 727, 746, 785, 841, 843, 876, 891, 906, 965, 983, 993, 1036, 1040, 1110, 1113, 1123, 1129, 1185, 1206, 1207, 1233, 1272, 1278, 1310, 1336, 1351, 1378, 1409, 1440, 1508, 1534, 1620, 1647, 1861, 3072, 3115, 3119, 3153, 3178, 3179, 3214, 3215
Zero-point energy: 426 kJ/mol
Entropy at 298.15 K (vibrations below 60 cm^-1 counted as 60): 454.6 J/(mol K)
Rotational constants (GHz): 1.454, 0.301, 0.281

**O=C1OC[C@@H](F)[C@H]1c1ccco1, C8H7FO3**

Frequencies (harmonic, cm-1): 40, 68, 103, 155, 186, 267, 305, 357, 434, 530, 591, 608, 665, 715, 750, 788, 826, 850, 871, 889, 897, 905, 963, 1007, 1010, 1031, 1096, 1103, 1146, 1167, 1179, 1226, 1250, 1258, 1272, 1308, 1366, 1384, 1410, 1427, 1510, 1552, 1653, 1861, 3015, 3068, 3127, 3154, 3265, 3284, 3295
Zero-point energy: 372 kJ/mol
Entropy at 298.15 K (vibrations below 60 cm^-1 counted as 60): 410.3 J/(mol K)
Rotational constants (GHz): 1.859, 0.736, 0.595

**O=C1OC[C@@H](F)[C@@H]1c1cccs1, C8H7FO2S**

Frequencies (harmonic, cm-1): 19, 65, 116, 140, 185, 238, 283, 333, 413, 491, 516, 569, 612, 657, 690, 714, 762, 779, 852, 853, 873, 880, 904, 924, 993, 1039, 1069, 1097, 1110, 1115, 1147, 1193, 1234, 1269, 1282, 1287, 1349, 1377, 1390, 1411, 1482, 1506, 1578, 1858, 3075, 3102, 3121, 3155, 3214, 3229, 3257
Zero-point energy: 364 kJ/mol
Entropy at 298.15 K (vibrations below 60 cm^-1 counted as 60): 419.7 J/(mol K)
Rotational constants (GHz): 1.456, 0.634, 0.514

**O=C1OC[C@@H](O)[C@@H]1CCO, C6H10O4**

Frequencies (harmonic, cm-1): 58, 86, 182, 190, 197, 253, 306, 324, 347, 459, 497, 538, 573, 612, 652, 709, 833, 882, 928, 954, 1009, 1066, 1079, 1106, 1130, 1131, 1162, 1186, 1202, 1236, 1252, 1266, 1309, 1322, 1335, 1370, 1400, 1424, 1456, 1478, 1482, 1527, 1530, 1846, 3003, 3020, 3022, 3046, 3071, 3077, 3098, 3153, 3723, 3855
Zero-point energy: 436 kJ/mol
Entropy at 298.15 K (vibrations below 60 cm^-1 counted as 60): 401.7 J/(mol K)
Rotational constants (GHz): 2.032, 1.083, 0.739

**O=C1OC[C@@H](O)[C@H]1F, C4H5FO3**

Frequencies (harmonic, cm-1): 99, 187, 241, 272, 347, 400, 517, 538, 624, 730, 786, 874, 905, 986, 1008, 1076, 1130, 1185, 1205, 1232, 1262, 1316, 1358, 1382, 1415, 1426, 1514, 1880, 3062, 3074, 3082, 3158, 3818
Zero-point energy: 252 kJ/mol
Entropy at 298.15 K (vibrations below 60 cm^-1 counted as 60): 344.5 J/(mol K)
Rotational constants (GHz): 2.740, 2.416, 1.553